**Computed geometry (gas phase, Å, at the energy minimum)**

23
C7H13NO2
H 0.527 -1.567 -0.398
H -0.744 -1.148 -2.247
H 2.808 -0.843 2.860
H -0.223 -1.104 1.131
H 0.883 1.490 2.067
C 0.680 0.523 0.057
C -1.783 0.257 -0.953
H -0.337 1.767 -1.461
C 1.898 -1.356 1.208
O 2.029 -0.557 2.382
C -0.714 1.963 0.677
H -2.660 0.905 -1.007
O -1.533 2.722 1.129
C 0.638 -0.932 0.484
H -2.486 -1.103 -2.489
H 1.599 0.719 -0.501
C -1.613 -0.491 -2.268
H -1.476 0.209 -3.093
H 1.837 -2.414 1.473
N 0.476 1.484 1.146
H -1.976 -0.445 -0.140
C -0.595 1.132 -0.612
H 2.766 -1.214 0.557
SMILES: CC[C@H]1C(=O)N[C@H]1CCO

23
C7H13NO2
H 0.315 1.278 1.821
H -1.465 0.822 0.023
H 0.783 -1.712 1.594
C 2.422 1.034 1.508
O 2.492 -0.147 2.303
C -2.600 -0.410 -2.167
H -3.178 0.468 -1.877
C -1.124 -0.212 -1.851
C 1.008 1.167 0.985
N 0.262 -1.237 0.875
C -1.054 -1.273 0.513
H 1.305 -0.190 -0.664
H -0.551 -1.079 -2.188
C 0.581 -0.014 0.137
H 2.686 1.911 2.102
H 3.378 -0.221 2.659
H 3.120 0.965 0.668
C -0.887 -0.018 -0.365
O -1.960 -2.020 0.786
H -2.996 -1.264 -1.621
H -2.754 -0.576 -3.232
H 0.952 2.075 0.380
H -0.735 0.654 -2.392
SMILES: CC[C@H]1C(=O)N[C@@H]1CCO

21
C6H13BO
H -0.186 2.407 -1.287
C 0.438 -0.231 -3.059
H 1.586 -0.350 -0.335
B 0.003 0.288 -1.645
C -0.163 -0.618 3.486
C 0.534 -0.799 2.160
H 0.390 -1.560 -0.528
C 0.497 -0.482 -0.368
H -1.172 -0.278 1.009
H -0.373 0.435 3.671
H 1.234 -0.974 -3.051
H -1.609 1.564 -0.736
H -1.121 -1.138 3.461
O 1.537 -1.469 2.056
H 0.713 0.585 -3.731
H -0.443 -0.698 -3.516
H -1.363 1.867 -2.470
H 0.448 -1.025 4.286
H 0.015 0.980 1.161
C -0.871 1.587 -1.539
C -0.094 -0.094 0.976
SMILES: CB(C)CCC(C)=O

29
C12H13NO2S
H -1.114 -1.848 -0.373
C 2.172 -0.753 -3.121
H -0.413 1.784 3.595
C -0.404 -0.309 3.163
C 1.589 -1.493 -2.099
H 1.908 -2.513 -1.929
C -0.044 -1.729 -0.203
C 0.780 1.136 -2.519
H 0.062 1.416 1.943
N 2.854 1.971 -5.217
H 0.397 -2.720 -0.099
H 2.937 -1.184 -3.748
C 0.202 0.387 -1.509
C 1.767 0.565 -3.329
O 0.135 -0.996 1.016
C 2.368 1.341 -4.375
C 0.605 -0.933 -1.292
H -2.764 0.992 2.969
H 0.475 2.158 -2.693
S -1.655 -2.570 2.144
O -2.210 0.872 0.971
H -3.148 0.823 0.781
H -0.561 0.817 -0.873
H -2.211 2.510 2.240
C -0.634 -1.301 2.057
H 0.632 -0.424 3.492
C -2.043 1.430 2.273
H -1.052 -0.574 3.994
C -0.631 1.144 2.739
SMILES: N#Cc1ccc(COC(=S)CCCO)cc1

20
C6H9NO4
H 3.248 1.134 -0.858
C -2.766 0.485 0.455
H 0.593 -0.379 2.395
C 2.033 -0.633 -0.549
C -2.805 -0.007 -0.978
O -0.799 -0.713 0.912
H 3.619 -0.257 -1.905
C 2.827 0.303 -1.420
C 0.568 -0.772 1.385
H -3.196 1.479 0.518
O 1.890 -1.812 -0.799
H 1.496 0.948 0.665
O -3.313 0.624 -1.869
H 0.819 -1.824 1.348
H 2.169 0.705 -2.191
N 1.466 -0.050 0.559
C -1.362 0.502 0.998
H -3.347 -0.217 1.058
O -0.801 1.473 1.438
H -2.338 -0.987 -1.160
SMILES: CC(=O)NCOC(=O)CC=O